Acidities (calculated, gas phase, 298.15 K, from a machine-learned potential, ±0.02 eV)

**COC(=O)CSCC(C)=O**

ion formed: atom, deprotonation enthalpy (eV)
- COC(=O)CS[CH-]C(C)=O: C, 15.213
- COC(=O)[CH-]SCC(C)=O: C, 15.232
- [CH2-]C(=O)CSCC(=O)OC: C, 15.609

**COC(=O)CSCC(N)=O**

- COC(=O)[CH-]SCC(N)=O: C, 14.957
- COC(=O)CSCC([NH-])=O: N, 15.365
- COC(=O)CS[CH-]C(N)=O: C, 15.460

**COC(=O)CSCCN**

- COC(=O)[CH-]SCCN: C, 15.368
- COC(=O)CSCC[NH-]: N, 16.811

**COC(=O)CSCN**

- COC(=O)[CH-]SCN: C, 15.411

**COC(=O)CSCN(C)C**

- COC(=O)[CH-]SCN(C)C: C, 15.477

**COC(=O)CSCO**

- COC(=O)[CH-]SCO: C, 15.218

**COC(=O)CSCOC(C)=O**

- COC(=O)[CH-]SCOC(C)=O: C, 15.285
- [CH2-]C(=O)OCSCC(=O)OC: C, 15.653

**COC(=O)CSCS(C)(=O)=O**

- COC(=O)[CH-]SCS(C)(=O)=O: C, 14.989
- COC(=O)CS[CH-]S(C)(=O)=O: C, 15.185
- [CH2-]S(=O)(=O)CSCC(=O)OC: C, 15.708